# Reaction enthalpies from bond strengths (computed, isolated molecules, 298.15 K, bond dissociation enthalpies in kJ/mol, machine-learned potential, ±2 kJ/mol)

CC(C=[N+]=[N-])CC=O + ClCl (chlorine) -> CC(Cl)C=[N+]=[N-] + O=CCCl; broken C-C in CC(C=[N+]=[N-])CC=O 234.8, Cl-Cl in ClCl (chlorine) 242.0; formed C-Cl in CC(Cl)C=[N+]=[N-] 248.4, C-Cl in O=CCCl 312.3; ΔH 476.8 - 560.7 = -83.9 kJ/mol